Bond dissociation enthalpies (calculated, gas phase, 298.15 K, ±0.02 eV)

**C=CCSC=CO**

bond	radicals formed	bond dissociation enthalpy (eV)
C-S	allyl radical, [CH2]C=C + OC=C[S]	2.018
O-H	C=CCSC=C[O] + hydrogen atom, [H]	3.437
C-H	C=C[CH]SC=CO + hydrogen atom, [H]	3.611
C-S	C=CC[S] + [CH]=CO	3.958
C-C	vinyl radical, [CH]=C + [CH2]SC=CO	4.140
C-H	C=CCS[C]=CO + hydrogen atom, [H]	4.612
C-H	C=[C]CSC=CO + hydrogen atom, [H]	4.732
C-H	[CH]=CCSC=CO + hydrogen atom, [H]	4.839
C-H	C=CCSC=[C]O + hydrogen atom, [H]	4.839
C-O	[CH]=CSCC=C + hydroxyl radical, [OH]	4.886

**C=CCSC=COC(F)(F)F**

bond	radicals formed	bond dissociation enthalpy (eV)
C-S	allyl radical, [CH2]C=C + FC(F)(F)OC=C[S]	2.256
C-O	C=CCSC=C[O] + F[C](F)F	3.065
C-H	C=C[CH]SC=COC(F)(F)F + hydrogen atom, [H]	3.639
C-S	C=CC[S] + [CH]=COC(F)(F)F	3.882
C-C	vinyl radical, [CH]=C + [CH2]SC=COC(F)(F)F	4.105
C-H	C=CCS[C]=COC(F)(F)F + hydrogen atom, [H]	4.560
C-H	C=[C]CSC=COC(F)(F)F + hydrogen atom, [H]	4.681
C-O	[CH]=CSCC=C + [O]C(F)(F)F	4.727
C-H	[CH]=CCSC=COC(F)(F)F + hydrogen atom, [H]	4.859
C-H	C=CCSC=[C]OC(F)(F)F + hydrogen atom, [H]	4.888
C-F	C=CCSC=CO[C](F)F + fluorine atom, [F]	5.541

**C=CCSC=CP(C)C**

bond	radicals formed	bond dissociation enthalpy (eV)
C-S	allyl radical, [CH2]C=C + CP(C)C=C[S]	2.290
C-P	C=CCSC=C[P]C + methyl radical, [CH3]	3.033
C-H	C=C[CH]SC=CP(C)C + hydrogen atom, [H]	3.571
C-P	[CH]=CSCC=C + C[P]C	3.716
C-S	C=CC[S] + [CH]=CP(C)C	3.753
C-C	vinyl radical, [CH]=C + [CH2]SC=CP(C)C	4.080
C-H	[CH2]P(C)C=CSCC=C + hydrogen atom, [H]	4.267
C-H	C=CCSC=[C]P(C)C + hydrogen atom, [H]	4.437
C-H	C=CCS[C]=CP(C)C + hydrogen atom, [H]	4.499
C-H	C=[C]CSC=CP(C)C + hydrogen atom, [H]	4.666
C-H	[CH]=CCSC=CP(C)C + hydrogen atom, [H]	4.854

**C=CCSC=CS**

bond	radicals formed	bond dissociation enthalpy (eV)
C-S	allyl radical, [CH2]C=C + [S]C=CS	2.050
S-H	C=CCSC=C[S] + hydrogen atom, [H]	3.305
C-H	C=C[CH]SC=CS + hydrogen atom, [H]	3.569
C-S	[CH]=CSCC=C + sulfanyl radical, [SH]	3.806
C-S	C=CC[S] + [CH]=CS	3.815
C-C	vinyl radical, [CH]=C + [CH2]SC=CS	4.075
C-H	C=CCS[C]=CS + hydrogen atom, [H]	4.520
C-H	C=CCSC=[C]S + hydrogen atom, [H]	4.551
C-H	C=[C]CSC=CS + hydrogen atom, [H]	4.637
C-H	[CH]=CCSC=CS + hydrogen atom, [H]	4.831